# Calculated torsional profiles (isolated molecules, the rest relaxed at each angle, atoms numbered as in the SMILES, hydrogens last, machine-learned potential, ±0.4 kJ/mol)

## O=C1C[C@@H]([N+](=O)[O-])C(=O)O1

C3-C4-N5-O6 angle (degrees): energy (kJ/mol)
- 0: 6
- 15: 3
- 30: 1
- 45: 0
- 60: 0
- 75: 2
- 90: 4
- 105: 5
- 120: 7
- 135: 9
- 150: 10
- 165: 9
- 180: 6
- 195: 3
- 210: 1
- 225: 0
- 240: 0
- 255: 1
- 270: 3
- 285: 5
- 300: 7
- 315: 9
- 330: 10
- 345: 9

## C=C=CCc1ccncc1

C2-C3-C4-C5 angle (degrees): energy (kJ/mol)
- 0: 0
- 15: 1
- 30: 4
- 45: 6
- 60: 8
- 75: 6
- 90: 3
- 105: 1
- 120: 0
- 135: 2
- 150: 4
- 165: 7
- 180: 9
- 195: 7
- 210: 4
- 225: 2
- 240: 0
- 255: 1
- 270: 3
- 285: 6
- 300: 8
- 315: 6
- 330: 4
- 345: 1

## O=C1NC(=O)[C@@H](CCl)N1

C4-C6-C7-Cl8 angle (degrees): energy (kJ/mol)
- 0: 35
- 15: 27
- 30: 16
- 45: 7
- 60: 3
- 75: 5
- 90: 12
- 105: 19
- 120: 23
- 135: 19
- 150: 10
- 165: 3
- 180: 0
- 195: 2
- 210: 8
- 225: 15
- 240: 19
- 255: 19
- 270: 16
- 285: 15
- 300: 18
- 315: 24
- 330: 32
- 345: 36